**Proton affinities (calculated, isolated molecules, 298.15 K, ±0.02 eV)**

N#Cc1cc(CN)cc(C2CC2)n1

| ion formed | atom | proton affinity (eV) |
| --- | --- | --- |
| N#Cc1cc(CN)cc(C2CC2)[nH+]1 | N | 9.549 |
| N#Cc1cc(C[NH3+])cc(C2CC2)n1 | N | 9.087 |
| [NH+]#Cc1cc(CN)cc(C2CC2)n1 | N | 8.596 |

N#Cc1cc(CO)nc(C2CC2)c1

| ion formed | atom | proton affinity (eV) |
| --- | --- | --- |
| N#Cc1cc(CO)[nH+]c(C2CC2)c1 | N | 9.611 |
| [NH+]#Cc1cc(CO)nc(C2CC2)c1 | N | 8.323 |